Calculated conformers of C(=C/C1CC1)/c1cccs1 (isolated molecules, atoms numbered as in the SMILES, hydrogens last, from a machine-learned potential, ±0.4 kJ/mol)

conformer,shape,ΔE (kJ/mol)
1,C1-C2-C3-C4 -139°; C2-C1-C6-C7 -172°,0.00
2,C1-C2-C3-C4 -160°; C2-C1-C6-C7 -34°,1.85
3,C1-C2-C3-C4 132°; C2-C1-C6-C7 17°,7.51